Geometry and vibrations (computed, isolated molecules, Å, at the energy minimum)

CC(=O)N1CC[C@@H]2CSC[C@@H]21, C8H13NOS:

Harmonic vibrations (cm^-1): 57, 104, 128, 148, 162, 185, 229, 324, 346, 406, 508, 526, 572, 605, 626, 668, 723, 741, 807, 824, 882, 907, 943, 959, 1006, 1018, 1044, 1058, 1063, 1080, 1108, 1158, 1181, 1218, 1227, 1252, 1262, 1273, 1315, 1319, 1336, 1365, 1374, 1385, 1391, 1451, 1475, 1482, 1486, 1492, 1494, 1528, 1721, 3002, 3048, 3049, 3052, 3062, 3067, 3073, 3102, 3117, 3118, 3122, 3155, 3173
Zero-point energy: 128.8 kcal/mol
Entropy at 298.15 K (vibrations below 60 cm^-1 counted as 60): 421.6 J/(mol K)
Rotational constants (GHz): 1.782, 0.732, 0.599

24
CC(=O)N1CC[C@@H]2CSC[C@@H]21 C8H13NOS
H 1.198 1.045 -1.088
H 1.869 -0.289 2.901
N 0.584 -0.193 0.476
C 0.373 0.371 -0.853
H 3.006 -1.526 2.326
H -0.630 -0.512 2.170
S -1.471 -1.002 -2.269
C 2.001 -1.133 2.225
H 0.781 -1.616 -1.661
O 2.673 -0.848 -0.058
H -2.170 -0.291 0.367
H -0.819 2.190 -0.702
H -1.538 1.334 -2.837
C -0.980 1.112 -0.745
C -0.403 0.266 1.445
H 0.756 -0.327 -2.867
C -1.822 0.746 -1.965
C -1.595 0.613 0.568
C 1.802 -0.714 0.789
C 0.286 -0.696 -1.956
H -2.249 1.352 1.028
H -0.040 1.145 1.987
H 1.279 -1.900 2.506
H -2.888 0.875 -1.787

CC(=O)N1CC[C@@H]2CSC[C@H]21, C8H13NOS:

Harmonic vibrations (cm^-1): 60, 92, 137, 142, 159, 190, 219, 317, 348, 386, 421, 526, 546, 573, 605, 638, 707, 719, 800, 853, 901, 911, 956, 976, 997, 1044, 1057, 1061, 1076, 1109, 1139, 1147, 1180, 1204, 1232, 1236, 1258, 1272, 1297, 1323, 1363, 1377, 1385, 1393, 1408, 1457, 1483, 1496, 1499, 1502, 1505, 1530, 1727, 2988, 3017, 3035, 3049, 3055, 3064, 3078, 3092, 3120, 3122, 3130, 3167, 3172
Zero-point energy: 128.7 kcal/mol
Entropy at 298.15 K (vibrations below 60 cm^-1 counted as 60): 425.6 J/(mol K)
Rotational constants (GHz): 1.791, 0.700, 0.525

24
CC(=O)N1CC[C@@H]2CSC[C@H]21 C8H13NOS
H 0.102 1.521 -3.800
H 2.136 0.261 1.865
H 2.202 0.349 -0.877
H 1.857 -1.211 0.922
H -2.386 0.685 0.512
C -2.130 -0.370 0.430
H 0.977 2.159 -2.386
C -0.585 -1.229 2.499
O -1.319 -0.058 -2.446
H -2.752 -0.844 -0.320
S -2.372 -1.219 2.046
H -0.296 0.756 1.799
C 0.634 1.258 -2.892
C -0.649 -0.558 0.190
C 0.019 -0.254 1.517
C 1.415 0.617 -0.173
H -0.485 -0.922 3.536
H -0.480 -1.610 -0.074
H -0.180 -2.233 2.377
H 1.511 0.668 -3.157
H 1.500 1.685 0.042
C 1.487 -0.205 1.127
C -0.290 0.444 -2.020
N 0.081 0.308 -0.719

C[Si](C)(C)Nc1nnc(N)nc1SCN, C7H16N6SSi:

Harmonic vibrations (cm^-1): 28, 40, 51, 75, 101, 113, 137, 144, 148, 156, 175, 183, 193, 207, 228, 255, 269, 320, 333, 368, 380, 409, 420, 432, 451, 508, 567, 600, 635, 643, 682, 690, 693, 705, 707, 743, 776, 800, 808, 833, 858, 865, 870, 875, 905, 951, 1102, 1139, 1143, 1171, 1184, 1286, 1288, 1295, 1297, 1315, 1379, 1393, 1453, 1454, 1463, 1464, 1465, 1465, 1472, 1481, 1488, 1558, 1598, 1641, 1663, 3028, 3031, 3032, 3088, 3110, 3111, 3112, 3114, 3131, 3131, 3155, 3520, 3585, 3607, 3611, 3704
Zero-point energy: 154.5 kcal/mol
Entropy at 298.15 K (vibrations below 60 cm^-1 counted as 60): 582.6 J/(mol K)
Rotational constants (GHz): 0.722, 0.301, 0.232

31
C[Si](C)(C)Nc1nnc(N)nc1SCN C7H16N6SSi
N -1.041 0.360 0.165
N 2.405 0.646 -0.614
N 4.138 -0.871 -0.505
H -1.631 -0.357 0.555
C 2.820 -0.557 -0.265
C 0.857 -3.823 1.415
H 0.076 3.357 0.543
H 1.901 -3.871 -0.302
H 1.687 -3.416 1.984
H -0.468 2.297 -2.340
H 0.593 -4.865 -0.307
S -0.305 -2.418 1.134
H -3.986 0.877 -0.433
C -1.526 2.239 -2.087
H -1.980 1.448 -2.684
H -1.997 3.184 -2.364
C -0.991 3.275 0.745
H -3.684 1.463 1.206
N 1.100 0.927 -0.462
N 1.346 -4.503 0.260
C 0.281 0.021 0.036
Si -1.740 1.912 -0.271
C 0.790 -1.254 0.430
H 4.726 -0.068 -0.648
C -3.542 1.686 0.148
N 2.059 -1.540 0.267
H -4.103 2.596 -0.073
H 4.519 -1.572 0.106
H -1.459 4.232 0.505
H -1.128 3.091 1.811
H 0.282 -4.495 2.048

CC[N@@]1C[C@@H]1c1ccc(Cl)cc1, C10H12ClN:

Harmonic vibrations (cm^-1): 37, 54, 104, 128, 153, 222, 258, 284, 320, 389, 405, 416, 472, 476, 535, 639, 669, 723, 791, 795, 819, 842, 856, 907, 954, 964, 988, 1000, 1034, 1056, 1101, 1111, 1118, 1121, 1122, 1162, 1191, 1210, 1242, 1270, 1310, 1318, 1328, 1387, 1413, 1420, 1451, 1497, 1501, 1508, 1519, 1534, 1621, 1650, 2957, 3043, 3071, 3107, 3117, 3119, 3131, 3178, 3195, 3206, 3211, 3212
Zero-point energy: 124.3 kcal/mol
Entropy at 298.15 K (vibrations below 60 cm^-1 counted as 60): 442.0 J/(mol K)
Rotational constants (GHz): 2.326, 0.332, 0.328

24
CC[N@@]1C[C@@H]1c1ccc(Cl)cc1 C10H12ClN
C 0.265 -0.447 -0.824
H -1.036 -0.797 1.519
H -2.502 1.794 -2.924
C 0.437 -0.150 2.942
H -2.818 1.443 -1.219
C -0.267 -1.789 -1.199
N -1.165 -0.661 -1.012
C -0.038 -0.409 1.663
C 0.755 -0.151 0.545
C -2.083 1.363 -2.017
C -1.703 -0.087 -2.239
H -0.319 -2.558 -0.441
H -0.176 -0.344 3.810
C 1.714 0.372 3.101
Cl 2.309 0.700 4.695
C 2.519 0.641 2.003
H 3.508 1.051 2.148
H -0.093 -2.130 -2.213
H -1.209 1.949 -1.732
C 2.031 0.377 0.729
H -2.579 -0.674 -2.519
H 0.776 0.087 -1.620
H 2.653 0.587 -0.131
H -0.977 -0.169 -3.062